# Calculated bond dissociation enthalpies (gas phase, 298.15 K, from a machine-learned potential, ±2 kJ/mol)

## NC(=O)c1cocc1C(=O)O

bond	radicals formed	bond dissociation enthalpy (kJ/mol)
C-H	NC(=O)c1co[c]c1C(=O)O + [H]	504.8
C-H	NC(=O)c1[c]occ1C(=O)O + [H]	504.0
C-C	NC(=O)c1[c]coc1 + O=[C]O	484.2
N-H	[NH]C(=O)c1cocc1C(=O)O + [H]	478.4
O-H	NC(=O)c1cocc1C([O])=O + [H]	472.2
C-C	N[C]=O + O=C(O)c1[c]coc1	466.9
C-O	NC(=O)c1cocc1[C]=O + [OH]	461.1
C-N	[NH2] + O=[C]c1cocc1C(=O)O	435.9

## NC(=O)c1cocc1C1CC1

bond	radicals formed	bond dissociation enthalpy (kJ/mol)
C-H	NC(=O)c1co[c]c1C1CC1 + [H]	501.8
C-C	NC(=O)c1[c]coc1 + [CH]1CC1	501.8
C-H	NC(=O)c1[c]occ1C1CC1 + [H]	501.6
N-H	[NH]C(=O)c1cocc1C1CC1 + [H]	465.4
C-H	NC(=O)c1cocc1C1[CH]C1 + [H]	456.2
C-C	N[C]=O + [c]1cocc1C1CC1	454.3
C-H	NC(=O)c1cocc1[C]1CC1 + [H]	414.1
C-N	[NH2] + O=[C]c1cocc1C1CC1	412.2